**Molecules in contact (calculated, isolated molecules, best geometry found, against the relaxed molecules far apart, ±0.1 kcal/mol)**

| pair | energy gained on contact (kcal/mol) | closest contact |
| --- | --- | --- |
| C=CC1=CCC1 with CBr | 3.3 | C···H 2.90 Å |
| NCCF with C=O | 4.1 | H···O 2.28 Å |
| C[C@@H](F)C#N with c1ccsc1 | 4.9 | H···C 2.79 Å |
| O=C(Cl)[C@@H]1CO1 with Cl | 5.2 | O···H 1.90 Å |
| Nc1ccccc1 with NO | 6.3 | H···H 2.25 Å |
| CCCCC=O with c1cc[nH]c1 | 6.9 | O···H 1.98 Å |

19
C=CC1=CCC1 and CBr, energy gained on contact 3.3 kcal/mol
C 1.856 -1.756 0.291
C 0.732 -1.331 0.883
C -0.412 -0.848 0.144
C -1.610 -0.334 0.491
C -2.061 -0.126 -0.937
C -0.676 -0.725 -1.345
H 1.946 -1.758 -0.787
H 2.699 -2.108 0.866
H 0.655 -1.334 1.964
H -2.082 -0.141 1.445
H -2.923 -0.714 -1.251
H -2.203 0.912 -1.234
H -0.024 -0.032 -1.877
H -0.728 -1.669 -1.886
C 1.034 2.333 0.816
Br 0.360 2.944 -0.893
H 1.661 3.119 1.218
H 1.596 1.424 0.642
H 0.179 2.142 1.452

14
NCCF and C=O, energy gained on contact 4.1 kcal/mol
N 0.662 0.376 0.414
C -0.776 0.607 0.456
C -1.373 -0.082 1.651
F -0.861 0.494 2.812
H 1.057 0.821 -0.404
H 1.093 0.794 1.228
H -1.226 0.178 -0.441
H -1.055 1.666 0.488
H -2.455 0.032 1.679
H -1.102 -1.136 1.667
C 1.511 -0.956 -2.384
O 1.377 0.228 -2.584
H 1.718 -1.650 -3.212
H 1.430 -1.372 -1.371

18
C[C@@H](F)C#N and c1ccsc1, energy gained on contact 4.9 kcal/mol
C 0.487 -2.155 0.343
C -0.835 -1.427 0.399
F -1.859 -2.299 0.073
C -1.102 -0.883 1.743
N -1.275 -0.441 2.796
H 1.294 -1.467 0.587
H 0.637 -2.536 -0.664
H 0.492 -2.981 1.049
H -0.864 -0.602 -0.312
C 0.775 1.699 0.227
C 1.181 1.301 -1.077
C 0.172 1.413 -1.993
S -1.265 2.007 -1.277
C -0.529 2.106 0.264
H 1.414 1.684 1.096
H 2.172 0.953 -1.326
H 0.201 1.190 -3.046
H -1.096 2.438 1.117